## Conformers of O=S(=O)(Cn1cncc1C(F)F)[C@]1(NO)CCCCN1 (computed, gas phase, atoms numbered as in the SMILES, hydrogens last, ±0.1 kcal/mol)

conformer: shape | energy above the lowest (kcal/mol)
- 1: O1-S2-C4-N5 46°; S2-C4-N5-C6 -53°; C8-C9-C10-F11 -121°; O1-S2-C13-N14 63°; S2-C13-N14-O15 -74°; S2 on C13 equatorial; N14 on C13 axial; hydrogen bond O15-H···O1 2.06 Å | 0.00
- 2: O1-S2-C4-N5 65°; S2-C4-N5-C6 94°; C8-C9-C10-F11 132°; O1-S2-C13-N14 -163°; S2-C13-N14-O15 -63°; S2 on C13 equatorial; N14 on C13 axial; hydrogen bond N20-H···O1 2.29 Å | 1.54
- 3: O1-S2-C4-N5 -174°; S2-C4-N5-C6 53°; C8-C9-C10-F11 -124°; O1-S2-C13-N14 80°; S2-C13-N14-O15 -66°; S2 on C13 equatorial; N14 on C13 axial | 1.62
- 4: O1-S2-C4-N5 -60°; S2-C4-N5-C6 -71°; C8-C9-C10-F11 -116°; O1-S2-C13-N14 -161°; S2-C13-N14-O15 84°; S2 on C13 equatorial; N14 on C13 axial; hydrogen bond O15-H···N20 1.95 Å; hydrogen bond N20-H···O1 2.23 Å | 3.19
- 5: O1-S2-C4-N5 -173°; S2-C4-N5-C6 -100°; C8-C9-C10-F11 -9°; O1-S2-C13-N14 -93°; S2-C13-N14-O15 72°; hydrogen bond O15-H···N20 2.15 Å; hydrogen bond N20-H···O1 2.11 Å | 3.58